# Computed isomers of C18H24N2O2S (isolated molecules, 298.15 K, machine-learned potential, ±4 kJ/mol)

isomer	enthalpy above the lowest of these (kJ/mol)
CC(=O)N[C@@]12CC[C@@H](C(N)=O)CC[C@]1(CSc1ccccc1)C2	0
CN[C@@H]1CCCC[C@@H](S(=O)(=O)Nc2ccc3ccccc3c2)C1	62
C#Cc1oc(CN)c(SC)c1NC(=O)[C@@]12CCCC[C@@H]1CCC2	220
C#C[C@@H]1CC[C@@H](/N=C/c2ccc(C)cc2)C[C@H]1NCS(C)(=O)=O	258
C=CN(C[C@@]12CCCCC[C@@H]1C[C@@H]([N+](=O)[O-])S2)c1ccccc1	366